Enthalpies of isomers of C12H17FN4O2S2 (calculated, isolated molecules, 298.15 K, ±4 kJ/mol)

isomer	relative enthalpy (kJ/mol)
O=S(=O)(N[C@]12CCN[C@H]1C[C@H](F)N2)[C@@H]1Cc2ncsc2C1	0.0
O=C[C@H](F)Cc1nnc(SCN[C@@H]2OC[C@H]3NCC[C@H]32)s1	144.0